## Conformers of O=C1CC[C@@H](S)C[C@@H]1O (computed, isolated molecules, atoms numbered as in the SMILES, hydrogens last, ±0.1 kcal/mol)

conformer  shape                                                                   ΔE (kcal/mol)
1          C4-C5-S6-H15 179°; C7-C8-O9-H19 -124°; hydrogen bond O9-H···O1 2.03 Å   0.00
2          C4-C5-S6-H15 -61°; C7-C8-O9-H19 170°                                    3.65
3          C4-C5-S6-H15 -48°; C7-C8-O9-H19 -132°; hydrogen bond O9-H···O1 2.06 Å   3.93
4          C4-C5-S6-H15 -173°; C7-C8-O9-H19 -142°; hydrogen bond O9-H···O1 2.08 Å  4.14
5          C4-C5-S6-H15 64°; C7-C8-O9-H19 -132°; hydrogen bond O9-H···O1 2.05 Å    4.18